Geometry, computed (gas phase, Å, at the energy minimum)

52
C16H28N4O3S
O 2.5609 1.7317 1.8929
N 2.6175 -3.1201 1.8328
H -3.7518 3.4262 -1.3232
H -2.6340 1.5467 0.1692
H 0.1904 -0.0607 -2.6462
N 0.4303 -2.2301 1.8015
H -0.9707 4.2296 -2.2843
H 3.0487 -1.2917 -1.8669
N -1.7615 -2.9482 2.2407
C -0.1420 -4.4493 2.9072
C 0.5482 0.0127 -1.6139
S -2.5127 -4.2143 2.9608
H 3.4114 -3.4269 1.2829
H 0.1395 -2.0533 -1.1342
C -2.5780 1.1771 -2.6471
H 2.9208 -2.3603 2.4304
H 2.9472 0.3367 -0.2013
H -2.2407 0.1417 -2.6352
H 1.2544 -3.5136 0.3402
H 2.3794 -2.9696 -1.6294
H 1.3901 0.7152 -1.6058
C -2.1816 3.6611 0.1297
H -2.9660 1.4009 -3.6410
H 1.6756 -0.0370 2.5351
C -1.7584 2.1978 0.2099
C 2.3179 -1.9204 -1.3777
H 3.5852 -0.6707 1.0648
C 1.5406 -2.6530 0.9575
H -1.3031 4.2978 0.2713
H 0.9162 0.8040 1.1889
C 1.8751 0.5173 1.6160
O -0.4785 0.4672 -0.7549
C -1.8632 3.6004 -2.3553
H 3.3386 1.5301 2.4155
O 1.0800 -4.9470 3.0890
H -1.2529 1.9923 1.1544
C -0.8242 1.8374 -0.9307
C 0.9558 -1.3395 -1.1210
C -1.4365 2.1286 -2.3051
H -0.6540 1.9932 -3.0575
H -3.0621 5.0356 -1.2861
H -2.8726 3.8924 0.9407
C -2.8129 3.9756 -1.2221
C -0.4722 -3.1870 2.2770
N -1.1942 -5.1111 3.3173
H -0.0919 -1.4803 1.3647
H -2.3191 3.8093 -3.3249
C 1.9207 -1.5199 0.0231
H 0.0935 2.4388 -0.8353
C 2.6493 -0.3274 0.6102
H 1.7517 -4.3225 2.7176
H -3.4040 1.2565 -1.9423

Structure: C[C@H]1CCCC[C@H]1OC[C@H]1C[C@]1(CCO)[C@@H](N)Nc1nsnc1O

52
C16H28N4O3S
H -1.9443 -5.2413 2.4440
H -0.3440 2.5833 -1.8143
H 0.5876 -0.0572 4.0700
C -1.5241 -3.3744 2.0684
C -0.4116 -2.6736 1.3112
H 0.4827 -1.6256 3.6350
H 3.7083 3.3216 -4.3478
O 0.6934 -0.5033 -2.3293
C 0.8217 1.6398 -3.3683
H -1.5130 -3.1096 3.1272
H 3.9902 1.9293 -2.3175
H -2.6382 -0.8026 2.5541
H -0.3852 -3.1264 0.3212
N -1.3628 1.1560 4.7307
C 0.8162 -1.1623 -1.0818
H 1.8685 -1.2372 -0.7876
C 1.7288 2.8420 -3.6302
C -0.5746 -0.3588 2.4516
H 1.8785 3.3789 -2.6866
H 0.3825 0.5329 0.2165
H 0.5455 -2.9046 1.7827
H -5.3533 -0.0399 4.5829
C 2.8849 0.2293 -3.0408
N 0.5641 -0.6830 3.2750
H 4.7347 1.1314 -3.6910
S -2.2067 1.9878 5.8787
H 3.3689 -0.4836 -2.3705
H 2.9424 1.9780 -5.1796
C 0.0252 -0.4641 -0.0090
N -3.6925 1.3291 5.6014
C 3.0843 2.4393 -4.1980
N -1.8637 -0.5345 3.1422
H 1.2197 3.5342 -4.3037
H 1.6856 1.1080 -1.4891
C -0.5068 2.0759 -2.7686
H -0.4751 0.6988 2.1891
H 0.6326 1.1313 -4.3205
H -2.4959 -3.0761 1.6582
H 0.4454 -2.1716 -1.2459
C -3.5456 0.4689 4.6412
C -2.2065 0.3509 4.1261
C -0.5806 -1.1750 1.1743
C -1.4655 -0.6440 0.0718
H -2.0757 0.2273 0.2687
H -1.9074 -1.3678 -0.6003
C 1.5336 0.6364 -2.4711
O -4.5418 -0.2726 4.1204
O -1.3170 -4.7702 1.8942
H -1.1550 1.2207 -2.5917
H 2.7046 -0.2882 -3.9868
H -1.0190 2.7727 -3.4323
C 3.7764 1.4439 -3.2747

Structure: C[C@H]1CCCC[C@@H]1OC[C@H]1C[C@]1(CCO)[C@H](N)Nc1nsnc1O

52
C16H28N4O3S
H -2.2414 -2.6918 1.7312
H -1.3390 -2.3401 -0.5566
H -2.5285 -0.3092 2.3997
C 1.2577 1.5970 -2.0643
H 3.0546 0.9862 2.7099
H 2.0362 1.9379 1.6348
H 5.8819 1.2543 0.6183
H 4.3442 2.7132 1.6029
H -1.5307 -0.0576 -1.5365
H 2.9653 -2.2067 0.9501
H 0.6163 -2.4850 0.6464
C -3.3209 -0.8139 1.8419
H -3.5087 -2.5259 0.5430
C -2.3481 -0.4720 -0.9387
H -2.2126 1.2529 0.3376
H 0.4085 0.9943 -0.3404
H -3.6912 -0.4172 -2.6261
H -3.4912 1.3499 -0.8583
C 4.0640 1.8246 1.0305
H -0.2457 -2.1704 2.1554
O 5.1159 0.8668 1.0434
H -4.0410 -1.1885 2.5704
H 1.2347 -0.4506 2.8234
H 3.5650 -1.2986 2.4239
C 2.8383 1.1972 1.6605
C 2.8486 -1.3675 1.6196
N 1.3070 1.0998 -0.7944
H 2.1602 -1.1590 -2.1468
H -4.1924 -1.5554 -1.3837
C 1.4308 -0.9051 1.8599
N 1.9147 -1.2437 -1.1687
C 2.2382 0.0081 -0.5054
H -4.3778 1.0312 1.4571
S 1.7572 2.2565 -4.3172
O -0.8446 2.7523 -1.7411
C -2.7185 -1.9768 1.0609
H -2.8450 -1.9533 -2.4459
H -4.8424 -0.2960 0.4142
H 3.8439 2.1439 0.0076
C -3.9852 0.1818 0.8962
N 0.3423 2.8887 -3.7520
H 3.2075 0.3136 -0.8979
N 2.1843 1.3975 -2.9756
H -1.4302 3.3359 -2.2346
C -1.7187 -1.4830 0.0187
C -3.3263 -1.1418 -1.8985
O -0.6069 -0.8208 0.6227
C 0.1997 2.4534 -2.5373
C -2.9958 0.6752 -0.1567
C 0.2759 -1.6947 1.3210
H 0.9148 -1.3965 -1.1266
C 2.3750 -0.0911 1.0022

Structure: C[C@H]1CCCC[C@@H]1OC[C@H]1C[C@@]1(CCO)[C@@H](N)Nc1nsnc1O

29
C10H16N2S
C 0.5393 -2.7289 -0.6113
C -0.8002 0.3488 1.1253
H 0.6292 -3.5304 0.1204
H 0.6363 -3.1688 -1.6157
C 1.5409 1.1904 0.7820
H -2.3047 3.5197 -0.4582
C -2.7395 1.6185 0.4434
H -0.4518 -2.2857 -0.5222
C -0.5112 2.4921 0.1074
H 3.0933 -2.7462 -1.3888
H 2.0198 2.1044 1.1322
C -1.8853 2.6285 -0.0088
H -4.4554 2.6758 0.2191
N -4.1225 1.7274 0.2685
H 0.3534 -0.3554 -1.3399
C 0.0557 1.3535 0.6811
H 1.7566 -0.8776 -2.2939
C -2.1800 0.4742 1.0098
H 1.7910 0.3828 1.4664
H 2.9635 -3.0852 0.3508
H -2.8271 -0.3216 1.3567
H 0.1348 3.2787 -0.2611
C 2.8799 -2.3042 -0.4029
N 1.5515 -1.7207 -0.3467
S 2.3396 0.8485 -0.8172
H 3.6239 -1.5374 -0.2001
H -0.3773 -0.5481 1.5596
H -4.6623 1.1890 0.9254
C 1.4085 -0.6223 -1.2813

Structure: CN(C)CSCc1ccc(N)cc1